Vibrations (computed, isolated molecules, harmonic)

**C=CCc1nccc(N)n1, C7H9N3**

Harmonic vibrations (cm^-1): 26, 70, 135, 198, 269, 302, 384, 390, 439, 455, 489, 555, 565, 648, 717, 783, 826, 842, 914, 934, 956, 987, 1002, 1004, 1026, 1084, 1116, 1145, 1226, 1257, 1300, 1318, 1330, 1385, 1446, 1457, 1478, 1501, 1618, 1625, 1659, 1692, 3058, 3126, 3144, 3164, 3175, 3208, 3237, 3600, 3727
Zero-point energy: 407 kJ/mol
Entropy at 298.15 K (vibrations below 60 cm^-1 counted as 60): 396.3 J/(mol K)
Rotational constants (GHz): 2.567, 0.888, 0.719

**CNc1cnc2c(c1S(C)(=O)=O)CCCN2C(C)(C)C, C14H23N3O2S**

Harmonic vibrations (cm^-1): 33, 48, 53, 90, 97, 114, 148, 158, 179, 190, 207, 221, 230, 238, 254, 262, 282, 299, 314, 324, 328, 353, 368, 382, 390, 400, 423, 460, 482, 497, 516, 532, 540, 554, 571, 617, 636, 661, 717, 765, 774, 798, 827, 888, 905, 913, 932, 936, 943, 960, 967, 976, 980, 1032, 1050, 1055, 1070, 1101, 1124, 1156, 1161, 1168, 1179, 1190, 1227, 1232, 1258, 1267, 1272, 1275, 1311, 1335, 1347, 1352, 1356, 1370, 1383, 1392, 1395, 1406, 1424, 1439, 1458, 1462, 1470, 1478, 1480, 1491, 1496, 1499, 1502, 1504, 1505, 1517, 1529, 1534, 1538, 1552, 1599, 1630, 2994, 2998, 3012, 3033, 3037, 3042, 3056, 3058, 3068, 3075, 3098, 3107, 3108, 3120, 3126, 3140, 3151, 3165, 3167, 3175, 3179, 3193, 3611
Zero-point energy: 963 kJ/mol
Entropy at 298.15 K (vibrations below 60 cm^-1 counted as 60): 604.0 J/(mol K)
Rotational constants (GHz): 0.538, 0.224, 0.175

**CC(C)(C)[C@@H]1CO[C@H](P(C)(C)=O)C1, C10H21O2P**

Harmonic vibrations (cm^-1): 13, 39, 51, 84, 150, 168, 184, 188, 205, 220, 230, 254, 269, 276, 308, 323, 336, 345, 367, 377, 413, 460, 510, 539, 613, 700, 745, 782, 802, 842, 869, 893, 906, 916, 935, 949, 951, 960, 970, 1002, 1017, 1039, 1042, 1098, 1115, 1138, 1195, 1222, 1238, 1256, 1268, 1277, 1299, 1309, 1319, 1331, 1342, 1344, 1368, 1403, 1405, 1410, 1433, 1458, 1460, 1468, 1476, 1489, 1491, 1493, 1500, 1514, 1516, 1524, 1532, 3006, 3010, 3019, 3023, 3026, 3037, 3045, 3048, 3064, 3098, 3099, 3102, 3106, 3107, 3110, 3117, 3139, 3140, 3142, 3144, 3148
Zero-point energy: 788 kJ/mol
Entropy at 298.15 K (vibrations below 60 cm^-1 counted as 60): 524.0 J/(mol K)
Rotational constants (GHz): 1.478, 0.368, 0.349

**CC(C)[C@@H](N)C(=O)OCCO, C7H15NO3**

Harmonic vibrations (cm^-1): 15, 46, 69, 94, 157, 189, 214, 229, 249, 266, 300, 315, 321, 382, 390, 419, 493, 507, 540, 729, 766, 829, 851, 881, 929, 937, 949, 969, 999, 1057, 1079, 1116, 1132, 1137, 1164, 1198, 1230, 1254, 1265, 1307, 1339, 1362, 1378, 1390, 1404, 1406, 1423, 1429, 1472, 1487, 1493, 1499, 1512, 1513, 1523, 1665, 1763, 3007, 3025, 3031, 3034, 3073, 3079, 3085, 3103, 3107, 3116, 3142, 3146, 3493, 3580, 3746
Zero-point energy: 597 kJ/mol
Entropy at 298.15 K (vibrations below 60 cm^-1 counted as 60): 467.1 J/(mol K)
Rotational constants (GHz): 1.877, 0.647, 0.579